Geometry, computed (isolated molecules, Å, at the energy minimum)

**CO/N=C/[C@]1(N)[C@@H](O)Sc2onnc2S[C@@]1(F)[C@@H](C)CO, C10H15FN4O4S2**

Rotational constants (GHz): 0.426, 0.211, 0.160

36
CO/N=C/[C@]1(N)[C@@H](O)Sc2onnc2S[C@@]1(F)[C@@H](C)CO
C 2.9766 0.1811 0.3858
C -1.6026 0.0684 -1.8514
H 3.5692 -0.4463 1.0489
H -1.0551 -0.5080 -2.5904
O -2.8635 -0.4946 -1.6813
H 3.2445 -0.0736 -0.6359
H -1.4837 1.8070 0.4029
C 0.6263 0.4572 -0.5173
N 1.6556 2.9726 -3.1819
O -1.3014 -3.0882 1.3057
H 3.2445 1.2242 0.5526
C 1.0765 0.4809 2.0120
H -0.5575 -2.1532 -0.7483
C -0.9335 -1.4046 -0.0564
H -1.7197 0.4656 1.3678
N -1.7264 0.8261 0.4258
H -1.7285 -4.4478 2.7169
N 1.1993 3.0746 -4.3443
H 1.3336 -1.1493 0.6685
C 1.4909 -0.0690 0.6452
C -0.4376 2.3010 -3.0679
O 1.9074 -0.0088 3.0476
C 0.6812 2.5117 -2.3250
H -2.8637 -3.0753 2.6673
S 0.8939 2.2752 -0.6256
H -1.2358 -2.8627 3.3652
H -3.1901 -0.1302 -0.8423
S -1.9929 1.7186 -2.5914
H 2.7780 0.3814 2.9522
H 1.0794 1.5767 1.9985
O -0.1727 2.6194 -4.3337
C -1.8187 -3.3726 2.5999
N -1.3793 -1.7207 1.0910
F 1.1201 -0.1347 -1.6718
H 0.0775 0.1458 2.2730
C -0.8922 0.0519 -0.4619

**CO/N=C\[C@]1(N)[C@H](O)Sc2onnc2S[C@]1(F)[C@H](C)CO, C10H15FN4O4S2**

Rotational constants (GHz): 0.386, 0.256, 0.221

36
CO/N=C\[C@]1(N)[C@H](O)Sc2onnc2S[C@]1(F)[C@H](C)CO
O -0.1525 -1.0420 -2.6412
S -0.4478 1.4218 -0.8686
O -4.1401 0.7842 -1.9287
H 1.2786 -2.8431 0.2173
C -2.1184 1.3758 -1.3287
H 3.7935 -0.1901 -2.2484
N -4.0665 2.2282 -1.7481
H -0.3919 -0.4741 3.2163
C -0.4470 0.1125 0.4529
H 0.5379 3.1584 0.5874
H 1.5620 0.4973 1.0658
H -0.8207 -2.6650 -1.7112
H 0.7249 1.9576 3.0852
C 0.5789 0.4962 1.5329
H 3.1464 1.4402 -1.9132
N -0.9779 -2.2340 0.7930
C 1.1388 -1.8436 -0.1786
C 0.5731 -0.4801 2.7107
C -0.3013 -1.3405 -0.1403
S -2.7003 -1.3828 -1.7476
F -1.7027 0.1693 1.0339
H -0.9239 -3.1885 0.4587
N -2.9019 2.5050 -1.3952
N 2.2202 -1.3334 -0.6213
C -0.8633 -1.5790 -1.5886
O 1.0538 2.9232 1.3611
C -2.9212 0.3243 -1.6677
H 0.1094 -0.1409 -2.4028
H 0.7805 -1.5015 2.4131
H -1.9562 -1.9885 0.8634
O 2.0591 -0.0552 -1.1270
H -0.7242 2.1432 2.1071
H 1.3353 -0.1621 3.4205
C 0.3443 1.9202 2.0666
H 3.9832 0.5327 -0.6282
C 3.3377 0.4543 -1.5005

**CO/N=C\[C@]1(N)[C@H](O)Sc2onnc2S[C@]1(F)[C@@H](C)CO, C10H15FN4O4S2**

Rotational constants (GHz): 0.368, 0.259, 0.176

36
CO/N=C\[C@]1(N)[C@H](O)Sc2onnc2S[C@]1(F)[C@@H](C)CO
C 1.7877 1.1385 -2.5009
N 0.1082 1.2151 2.3692
C 2.8874 1.0811 -1.7030
C -0.4005 -0.0487 -1.1233
H -2.0551 -0.7065 1.4333
N 3.4836 0.9825 -3.8346
S 0.1559 1.4530 -2.0312
C -2.4064 -0.1861 -2.6410
H 0.1543 -1.6676 1.7154
N 2.2378 1.0597 -3.8036
F -0.0402 -1.1907 -1.8245
H -0.2608 -2.1819 0.2343
N -0.3592 -1.4100 0.8841
S 2.9165 0.9990 0.0188
H -0.5073 1.8622 0.6255
O 0.7100 0.1295 3.0339
O 3.9730 0.9656 -2.4558
H -0.2189 0.5944 4.8217
H -1.7818 0.2835 -3.3944
C -1.9456 0.1212 -1.2108
H 1.2597 -0.4005 4.8977
H 2.0034 -0.7233 2.0912
H 1.3751 1.3508 4.5690
H -2.6257 -1.7575 -0.3768
O 2.2906 -1.1896 1.2911
C 1.8132 -0.4841 0.1908
C 0.2586 -0.2189 0.2901
C -2.8499 -0.6919 -0.2773
O -2.8434 -0.2823 1.0659
C -0.0643 1.0107 1.1230
H -3.4268 0.1695 -2.7699
H -2.1475 1.1736 -0.9864
C 0.7820 0.4513 4.4229
H 1.9990 -1.0972 -0.6874
H -2.3968 -1.2614 -2.8149
H -3.8660 -0.5430 -0.6421